Computed vibrations (isolated molecules, harmonic)

CCCO[C@@H](CN)C[C@@H]1CCCC[C@H](SC)C1, C14H29NOS

Vibrational wavenumbers, cm⁻¹: 20, 30, 42, 51, 63, 71, 94, 118, 130, 144, 152, 167, 182, 194, 226, 236, 236, 265, 282, 285, 322, 346, 356, 373, 404, 433, 463, 488, 507, 560, 580, 737, 761, 767, 785, 805, 831, 846, 857, 890, 895, 904, 922, 927, 968, 975, 984, 1002, 1022, 1034, 1052, 1064, 1070, 1085, 1101, 1110, 1126, 1143, 1155, 1156, 1164, 1181, 1189, 1197, 1221, 1250, 1252, 1270, 1277, 1300, 1308, 1315, 1324, 1334, 1340, 1351, 1356, 1362, 1366, 1378, 1389, 1390, 1396, 1401, 1407, 1411, 1418, 1420, 1446, 1475, 1484, 1486, 1489, 1493, 1494, 1495, 1497, 1502, 1509, 1514, 1515, 1530, 1667, 2971, 2985, 3007, 3008, 3009, 3013, 3019, 3022, 3024, 3027, 3031, 3037, 3041, 3043, 3050, 3051, 3065, 3069, 3072, 3075, 3080, 3088, 3095, 3112, 3122, 3128, 3143, 3495, 3580
Zero-point energy: 1105 kJ/mol
Entropy at 298.15 K (vibrations below 60 cm^-1 counted as 60): 625.8 J/(mol K)
Rotational constants (GHz): 0.638, 0.155, 0.146

CCCO[C@@H](CN)C[C@H]1CCCC[C@@H](SC)C1, C14H29NOS

Vibrational wavenumbers, cm⁻¹: 17, 22, 29, 51, 68, 80, 92, 95, 126, 152, 166, 171, 184, 201, 232, 253, 258, 274, 282, 300, 314, 341, 351, 388, 444, 446, 484, 487, 508, 562, 642, 740, 759, 775, 787, 817, 844, 855, 869, 892, 902, 916, 923, 934, 945, 966, 975, 983, 996, 1008, 1038, 1050, 1066, 1082, 1091, 1113, 1119, 1130, 1147, 1154, 1171, 1181, 1193, 1204, 1220, 1234, 1249, 1266, 1275, 1280, 1285, 1312, 1315, 1317, 1329, 1356, 1363, 1368, 1375, 1384, 1386, 1390, 1393, 1397, 1406, 1413, 1422, 1430, 1442, 1472, 1476, 1485, 1486, 1490, 1492, 1494, 1502, 1505, 1510, 1514, 1515, 1526, 1650, 2972, 2976, 2994, 3012, 3015, 3016, 3016, 3022, 3025, 3028, 3030, 3035, 3037, 3038, 3043, 3059, 3065, 3066, 3070, 3075, 3080, 3082, 3094, 3111, 3121, 3128, 3142, 3503, 3592
Zero-point energy: 1105 kJ/mol
Entropy at 298.15 K (vibrations below 60 cm^-1 counted as 60): 620.0 J/(mol K)
Rotational constants (GHz): 0.498, 0.225, 0.183